Bond lengths and angles (calculated, isolated molecules, atoms numbered as in the SMILES, hydrogens last)

C#CN1CCN(CN)CC1

bond	length (Å)
C1#C2	1.207
C2-N3	1.350
N3-C4	1.464
C4-C5	1.515
C5-N6	1.453
N6-C7	1.457
C7-N8	1.454
N6-C9	1.453
C9-C10	1.515
C10-N3	1.464

angle	value (degrees)
C1-C2-N3	179.2
C2-N3-C4	114.6
C2-N3-C10	114.6
C4-N3-C10	112.2
N3-C4-C5	109.1
C4-C5-N6	109.9
C5-N6-C7	113.1
C5-N6-C9	110.4
C7-N6-C9	113.1
N6-C7-N8	119.1
N6-C9-C10	109.9
C9-C10-N3	109.1

C#CN1CCN(F)CC1

bond	length (Å)
C1#C2	1.207
C2-N3	1.351
N3-C4	1.463
C4-C5	1.517
C5-N6	1.455
N6-F7	1.433
N6-C8	1.455
C8-C9	1.517
C9-N3	1.463

angle	value (degrees)
C1-C2-N3	179.1
C2-N3-C4	114.6
C2-N3-C9	114.7
C4-N3-C9	112.5
N3-C4-C5	109.2
C4-C5-N6	107.4
C5-N6-F7	104.4
C5-N6-C8	110.0
F7-N6-C8	104.4
N6-C8-C9	107.4
C8-C9-N3	109.2

C#CN1CCN(N)CC1

bond	length (Å)
C1#C2	1.207
C2-N3	1.350
N3-C4	1.462
C4-C5	1.515
C5-N6	1.456
N6-N7	1.424
N6-C8	1.455
C8-C9	1.514
C9-N3	1.464

angle	value (degrees)
C1-C2-N3	179.2
C2-N3-C4	114.6
C2-N3-C9	114.7
C4-N3-C9	112.1
N3-C4-C5	109.2
C4-C5-N6	110.1
C5-N6-N7	112.0
C5-N6-C8	110.0
N7-N6-C8	108.0
N6-C8-C9	109.9
C8-C9-N3	109.4

C#CN1CCN(OC(C)=O)CC1

bond	length (Å)
C1#C2	1.207
C2-N3	1.350
N3-C4	1.464
C4-C5	1.515
C5-N6	1.461
N6-O7	1.445
O7-C8	1.360
C8-C9	1.501
C8=O10	1.198
N6-C11	1.457
C11-C12	1.515
C12-N3	1.463

angle	value (degrees)
C1-C2-N3	179.0
C2-N3-C4	114.7
C2-N3-C12	114.6
C4-N3-C12	112.2
N3-C4-C5	109.4
C4-C5-N6	107.9
C5-N6-O7	107.4
C5-N6-C11	109.9
O7-N6-C11	103.7
N6-O7-C8	112.7
O7-C8-C9	109.5
O7-C8-O10	124.5
C9-C8-O10	126.0
N6-C11-C12	108.0

C=CN1CCN(C(=O)O)CC1

bond	length (Å)
C1=C2	1.339
C2-N3	1.391
N3-C4	1.450
C4-C5	1.518
C5-N6	1.451
N6-C7	1.351
C7=O8	1.213
C7-O9	1.357
N6-C10	1.450
C10-C11	1.515
C11-N3	1.458

angle	value (degrees)
C1-C2-N3	127.6
C2-N3-C4	116.4
C2-N3-C11	114.2
C4-N3-C11	112.6
N3-C4-C5	110.5
C4-C5-N6	110.0
C5-N6-C7	124.9
C5-N6-C10	114.8
C7-N6-C10	119.5
N6-C7-O8	125.6
N6-C7-O9	112.3
O8-C7-O9	122.1
N6-C10-C11	109.3
C10-C11-N3	110.4

C=CN1CCN(C(F)(F)F)CC1

bond	length (Å)
C1=C2	1.339
C2-N3	1.391
N3-C4	1.448
C4-C5	1.515
C5-N6	1.464
N6-C7	1.399
C7-F8	1.355
C7-F9	1.332
C7-F10	1.332
N6-C11	1.464
C11-C12	1.513
C12-N3	1.455

angle	value (degrees)
C1-C2-N3	127.4
C2-N3-C4	116.5
C2-N3-C12	114.4
C4-N3-C12	112.6
N3-C4-C5	110.3
C4-C5-N6	109.4
C5-N6-C7	113.3
C5-N6-C11	110.4
C7-N6-C11	113.5
N6-C7-F8	114.2
N6-C7-F9	110.9
N6-C7-F10	110.9
F8-C7-F9	106.2
F8-C7-F10	106.2